Effects of one substituent, computed (gas phase, 298.15 K, machine-learned potential, ±0.5 kcal/mol)

Bond dissociation enthalpy

substituent: molecule, product, bond dissociation enthalpy (kcal/mol)
methoxycarbonyl: COC(=O)CNc1cccc(N)c1, COC(=O)[CH]Nc1cccc(N)c1 + [H], 78.7
phenyl: Nc1cccc(NCc2ccccc2)c1, Nc1cccc(N[CH]c2ccccc2)c1 + [H], 80.0
cyano: N#CCNc1cccc(N)c1, N#C[CH]Nc1cccc(N)c1 + [H], 81.5
amino: NCNc1cccc(N)c1, N[CH]Nc1cccc(N)c1 + [H], 90.7
methoxy: COCNc1cccc(N)c1, CO[CH]Nc1cccc(N)c1 + [H], 93.9

methylthio: CSC(N)C(=O)OCBr, CSC([NH])C(=O)OCBr + [H], 102.8
acetoxy: CC(=O)OC(N)C(=O)OCBr, CC(=O)OC([NH])C(=O)OCBr + [H], 103.4
bromo: NC(Br)C(=O)OCBr, [NH]C(Br)C(=O)OCBr + [H], 104.9
nitro: NC(C(=O)OCBr)[N+](=O)[O-], [NH]C(C(=O)OCBr)[N+](=O)[O-] + [H], 106.0
fluoro: NC(F)C(=O)OCBr, [NH]C(F)C(=O)OCBr + [H], 106.4

Condensation of the acid with methylamine with CN

substituent: molecule, product, reaction enthalpy (kcal/mol)
methoxycarbonyl: C=CNC(C(=O)O)C(=O)OC, C=CNC(C(=O)NC)C(=O)OC + O, -10.7
cyano: C=CNC(C#N)C(=O)O, C=CNC(C#N)C(=O)NC + O, -9.9
mercapto: C=CNC(S)C(=O)O, C=CNC(S)C(=O)NC + O, -9.5
vinyl: C=CNC(C=C)C(=O)O, C=CNC(C=C)C(=O)NC + O, -7.9
H: C=CNCC(=O)O, C=CNCC(=O)NC + O, -7.8